Reaction energies, computed (gas phase, 298.15 K, ±1.8 to 4 kJ/mol)

reaction,type,ΔH (kJ/mol),Gibbs energy of reaction (kJ/mol)
C#CC1C=CC(c2ccc(N)cc2)C=C1 + O[N+](=O)[O-] -> C#CC1C=CC(c2ccc(N)c([N+](=O)[O-])c2)C=C1 + O,nitration of the aromatic ring with nitric acid,-138.2,-130.3
C#CC1C=CC(c2ccc(N)cc2)C=C1 + Br -> C#CC1C=CC(c2ccc(N)cc2)C(Br)C1,addition of hydrogen bromide to the C=C bond,-74.2,-27.0
C#CC1C=CC(c2ccc(N)cc2)C=C1 + ClCl -> C#CC1C=CC(Cl)(c2ccc(N)cc2)C=C1 + Cl,chlorination of a saturated carbon,-125.5,-121.8
C#CC1C=CC(c2ccc(N)cc2)C=C1 + C -> C#C + CC1C=CC(c2ccc(N)cc2)C=C1,exchange of groups with methane,21.1,20.9
CC(=O)NCc1onnc1C(C)C + C -> CC + CCc1nnoc1CNC(C)=O,exchange of groups with methane,19.4,13.8
CC(=O)NCc1onnc1C(C)C + ClCl -> CC(=O)NCc1onnc1C(C)(C)Cl + Cl,chlorination of a saturated carbon,-124.6,-119.0
CC(=O)NCc1onnc1C(C)C + O -> CC(=O)O + CC(C)c1nnoc1CN,hydrolysis of the C(=O)-N bond,26.0,18.5
CC(=O)NCc1onnc1C(C)C + ClCl -> CC(C)c1nnoc1CNC(=O)CCl + Cl,chlorination of a saturated carbon,-110.1,-104.3
COC(=O)CC(=O)NCSC + O -> COC(=O)CC(=O)O + CSCN,hydrolysis of the C(=O)-N bond,34.5,27.1
COC(=O)CC(=O)NCSC + C -> CCC(=O)NCSC + COC=O,exchange of groups with methane,39.9,28.1
COC(=O)CC(=O)NCSC + ClCl -> COC(=O)CC(=O)NC(Cl)SC + Cl,chlorination of a saturated carbon,-116.6,-114.4
COC(=O)CC(=O)NCSC + ClCl -> CSCNC(=O)CC(=O)OCCl + Cl,chlorination of a saturated carbon,-114.2,-111.3
FC(F)(F)CC=Cc1cccc(Br)c1 + O[N+](=O)[O-] -> O=[N+]([O-])c1ccc(C=CCC(F)(F)F)cc1Br + O,nitration of the aromatic ring with nitric acid,-96.4,-89.5
FC(F)(F)CC=Cc1cccc(Br)c1 + Cl -> FC(F)(F)CC=Cc1cccc(Cl)c1 + Br,exchange of bromine for chlorine,4.4,3.9
FC(F)(F)CC=Cc1cccc(Br)c1 + Cl -> FC(F)(F)CCC(Cl)c1cccc(Br)c1,addition of hydrogen chloride to the C=C bond,-51.5,-5.0
FC(F)(F)CC=Cc1cccc(Br)c1 + C -> CCC=Cc1cccc(Br)c1 + FC(F)F,exchange of groups with methane,37.5,28.1
COOCC(=O)NCNC(C)=O + C -> CC + COOCC(=O)NCNC=O,exchange of groups with methane,39.0,37.7
COOCC(=O)NCNC(C)=O + C -> CC(=O)NCNC=O + CCOOC,exchange of groups with methane,35.0,23.3
COOCC(=O)NCNC(C)=O + [H][H] -> CC(=O)NCNC(=O)CO + CO,reduction of the peroxide with hydrogen,-286.6,-302.0
C=C(CC)COC=Cc1cccs1 + O[N+](=O)[O-] -> C=C(CC)COC=Cc1sccc1[N+](=O)[O-] + O,nitration of the aromatic ring with nitric acid,-120.6,-113.5
C=C(CC)COC=Cc1cccs1 + ClCl -> C=C(COC=Cc1cccs1)C(C)Cl + Cl,chlorination of a saturated carbon,-120.6,-118.0
C=C(CC)COC=Cc1cccs1 + O[N+](=O)[O-] -> C=C(CC)COC=Cc1cc([N+](=O)[O-])cs1 + O,nitration of the aromatic ring with nitric acid,-116.6,-108.5
C=C(CC)COC=Cc1cccs1 + ClCl -> C=C(CC)COC=Cc1cc(Cl)cs1 + Cl,chlorination of the aromatic ring,-114.1,-111.7
NC(Br)CCS -> NC=CCS + Br,loss of hydrogen bromide,73.9,28.0
NC(Br)CCS + N -> NC(N)CCS + Br,exchange of bromine for amino,28.4,29.6
NC(Br)CCS + Cl -> NC(Cl)CCS + Br,exchange of bromine for chlorine,10.8,9.3
NC(Br)CCS + ClCl -> NC(Cl)(Br)CCS + Cl,chlorination of a saturated carbon,-107.5,-103.5
CC(=Cc1ccc(N)cc1)C(=O)O + BrBr -> CC(Br)(C(=O)O)C(Br)c1ccc(N)cc1,addition of bromine to the C=C bond,-88.8,-37.1
CC(=Cc1ccc(N)cc1)C(=O)O + O[N+](=O)[O-] -> CC(=Cc1ccc(N)c([N+](=O)[O-])c1)C(=O)O + O,nitration of the aromatic ring with nitric acid,-133.7,-128.1
CC(=Cc1ccc(N)cc1)C(=O)O + ClCl -> Nc1ccc(C=C(CCl)C(=O)O)cc1 + Cl,chlorination of a saturated carbon,-116.7,-113.1
CC(=Cc1ccc(N)cc1)C(=O)O + CO -> COC(=O)C(C)=Cc1ccc(N)cc1 + O,esterification with methanol,-19.0,-13.9
C#CC1CCCOC(C#C)C1C + [H][H] -> C#CC1OCCCC(C=C)C1C,hydrogenation of the C#C bond to C=C,-161.9,-124.4
C#CC1CCCOC(C#C)C1C + C -> C#C + C#CC1OCCCC(C)C1C,exchange of groups with methane,37.0,37.7
C#CC1CCCOC(C#C)C1C + [H][H] -> C#CC1CCCOC(C=C)C1C,hydrogenation of the C#C bond to C=C,-172.9,-134.6
C#CC1CCCOC(C#C)C1C + C -> C#C + C#CC1CCCOC(C)C1C,exchange of groups with methane,19.0,19.4
CC(=O)OCC(=O)OCC1CC1 + O -> CC(=O)O + O=C(CO)OCC1CC1,hydrolysis of the C(=O)-O bond,5.4,-2.9
CC(=O)OCC(=O)OCC1CC1 + O -> CC(=O)OCC(=O)O + OCC1CC1,hydrolysis of the C(=O)-O bond,19.5,11.4
CC(=O)OCC(=O)OCC1CC1 + C -> CCOC(C)=O + O=COCC1CC1,exchange of groups with methane,26.8,14.7
CC(=O)OCC(=O)OCC1CC1 + [H][H] -> CC(=O)OCC(=O)OCC(C)C,opening of the three-membered ring with hydrogen,-158.6,-124.9
NCCNS(=O)(=O)c1cccc(Br)c1 + O[N+](=O)[O-] -> NCCNS(=O)(=O)c1cc(Br)ccc1[N+](=O)[O-] + O,nitration of the aromatic ring with nitric acid,-92.3,-83.9
NCCNS(=O)(=O)c1cccc(Br)c1 + ClCl -> NC(Cl)CNS(=O)(=O)c1cccc(Br)c1 + Cl,chlorination of a saturated carbon,-144.3,-139.9
NCCNS(=O)(=O)c1cccc(Br)c1 + C -> CCN + CNS(=O)(=O)c1cccc(Br)c1,exchange of groups with methane,29.7,17.9
NCCNS(=O)(=O)c1cccc(Br)c1 + Cl -> NCCNS(=O)(=O)c1cccc(Cl)c1 + Br,exchange of bromine for chlorine,4.6,4.3